(AgBr)3 clusters (±0.5 kcal/mol), computed

isomer  shape  neighbours per atom  relative energy (kcal/mol)
A       flat   2.0                  0
B       flat   1.7                  78
C       flat   1.7                  83
D       flat   1.7                  89
E       flat   2.7                  96

Isomer A (Å):
atom,x,y,z
Ag,-0.376,2.136,-0.009
Ag,-0.811,-0.286,1.608
Br,0.830,1.709,-2.138
Br,0.120,-2.348,0.584
Br,-1.536,2.019,2.184
Ag,0.603,-0.469,-0.967

Neighbours:
Ag: 3 with 2 Br
Br: 3 with 2 Ag

Isomer B (Å):
atom,x,y,z
Br,0.205,-4.747,-0.731
Ag,-0.027,-2.294,-0.388
Ag,-1.412,0.115,-0.732
Br,-2.222,-2.071,-1.614
Br,2.119,-2.023,0.915
Ag,0.919,0.141,0.626

Neighbours:
Ag: 2 with 1 Br, 1 with 3 Br
Br: 2 with 2 Ag, 1 with 1 Ag

Isomer C (Å):
Br (-1.99, 5.04, -1.50); Ag (-2.11, 2.68, -2.46); Ag (-2.07, 3.34, 0.33); Br (-2.15, 1.88, 2.32); Br (-2.19, -0.79, 1.32); Ag (-2.18, 0.64, -0.75)

Neighbours:
Ag: 2 with 1 Br, 1 with 2 Br
Br: 2 with 1 Ag and 1 Br, 1 with 2 Ag

(BP)5 clusters (±0.05 eV)

| isomer | shape | neighbours per atom | relative energy (eV) |
| --- | --- | --- | --- |
| A | flattened | 3.6 | 0.0 |
| B | long | 3.8 | 0.1 |
| C | compact | 3.8 | 0.2 |
| D | flat | 3.2 | 0.3 |
| E | compact | 3.4 | 0.3 |

Isomer A (Å):
10
B5P5
B      -2.968     -0.468     -3.146
B      -1.589     -0.696     -2.397
P      -1.570     -2.152      1.134
P      -3.628     -1.584      1.645
P      -4.617     -0.878     -2.765
P       0.006     -0.990     -1.627
B      -3.157     -1.250     -1.628
B      -1.541     -1.439     -0.776
B      -3.236     -1.966     -0.176
P      -3.202     -3.590      0.805

Neighbours:
B: 1 with 2 B and 1 P, 1 with 3 B and 1 P, 1 with 4 B and 1 P, 1 with 3 B and 2 P, 1 with 2 B and 3 P
P: 2 with 1 B and 2 P, 2 with 2 B, 1 with 2 B and 2 P

Isomer B (Å):
B -2.726 1.782 -1.119
B -2.915 2.573 0.377
P -1.476 1.206 0.620
P -2.305 0.012 -1.102
P -3.691 5.818 0.755
P -3.601 0.706 0.607
B -3.283 4.111 0.607
B -3.097 3.372 -1.226
B -3.495 5.034 -0.912
P -3.352 4.481 -2.638

Neighbours:
B: 1 with 2 B and 3 P, 1 with 3 B and 2 P, 1 with 3 B and 1 P, 1 with 4 B and 1 P, 1 with 2 B and 2 P
P: 2 with 2 B and 2 P, 2 with 2 B, 1 with 1 B and 2 P

Isomer C (Å):
B (-0.89, 1.39, -0.40); B (-0.87, -0.16, -1.24); B (0.72, 0.88, -1.07); P (0.84, -0.90, -1.71); B (-1.38, -0.25, 0.46); B (-0.08, -1.30, -0.06); P (-2.58, 1.25, 0.51); P (0.62, 2.52, -0.42); P (-0.81, -1.71, 1.50); P (-2.58, 0.52, -1.56)

Neighbours:
B: 2 with 2 B and 2 P, 1 with 3 B and 3 P, 1 with 4 B and 2 P, 1 with 3 B and 2 P
P: 2 with 2 B and 1 P, 2 with 2 B, 1 with 3 B

(CaS)3 clusters (machine-learned potential, ±0.05 eV)

isomer  shape    neighbours per atom  relative energy (eV)
A       flat     2.3                  0.0
B       flat     2.0                  0.2
C       compact  2.7                  0.2
D       long     2.7                  2.1
E       compact  3.0                  2.2
F       round    2.7                  2.4
G       long     3.0                  2.5

Isomer A (Å):
S 0.136 -0.499 3.941
Ca 1.182 1.406 2.788
Ca -1.058 -0.971 1.657
S -2.282 -1.610 -0.570
S 0.208 1.282 0.422
Ca -1.153 0.349 -1.538

Neighbours:
Ca: 2 with 2 S, 1 with 3 S
S: 2 with 2 Ca, 1 with 3 Ca

Isomer B (Å):
Ca 0.541 2.300 0.328
S -1.348 1.236 1.623
S 2.659 1.411 -0.723
Ca 2.665 -1.078 -0.293
S 1.069 -2.660 0.861
Ca -0.831 -1.235 1.722

Neighbours:
Ca: 3 with 2 S
S: 3 with 2 Ca

Isomer C (Å):
6
Ca3S3
S      -0.246     -0.928     -2.542
S      -3.814     -0.564     -0.851
S      -0.483      1.278      0.282
Ca     -1.524     -1.284     -0.086
Ca      1.337      0.538     -1.272
Ca     -2.164      1.004     -1.929

Neighbours:
Ca: 2 with 3 S, 1 with 2 S
S: 2 with 3 Ca, 1 with 2 Ca

(GaP)2 clusters (from a machine-learned potential, ±0.05 eV)

| isomer | shape | neighbours per atom | relative energy (eV) |
| --- | --- | --- | --- |
| A | flat | 2.5 | 0.0 |
| B | flat | 2.0 | 0.5 |
| C | compact | 2.5 | 1.0 |
| D | flat | 2.0 | 1.5 |
| E | flattened | 2.0 | 1.6 |

Isomer A (Å):
4
Ga2P2
Ga      1.924     -0.469      1.090
P       0.720     -2.022     -0.503
P      -0.367     -0.352      0.023
Ga     -1.570     -1.904     -1.573

Neighbours:
Ga: 2 with 2 P
P: 2 with 2 Ga and 1 P

Isomer B (Å):
Ga 1.618 -4.610 1.139
Ga -1.080 -4.208 0.808
P 0.618 -2.444 0.043
P -1.360 -2.087 -0.225

Neighbours:
Ga: 1 with 1 P, 1 with 2 P
P: 1 with 2 Ga and 1 P, 1 with 1 Ga and 1 P

Isomer C (Å):
P -0.659 -1.024 -0.802
P 1.171 -1.330 -0.011
Ga -0.313 0.350 1.535
Ga 0.713 1.318 -0.533

Neighbours:
Ga: 2 with 2 P
P: 2 with 2 Ga and 1 P

(Mg3N2)2 clusters (±0.5 kcal/mol)

| isomer | shape | neighbours per atom | relative energy (kcal/mol) |
| --- | --- | --- | --- |
| A | compact | 2.0 | 0 |
| B | compact | 2.0 | 3 |
| C | compact | 2.0 | 3 |
| D | compact | 1.8 | 5 |
| E | compact | 2.2 | 9 |

Isomer A (Å):
atom,x,y,z
N,-0.886,0.244,0.943
Mg,2.851,0.125,-2.341
Mg,-0.850,1.153,2.665
Mg,0.324,-1.020,0.024
Mg,-2.216,0.438,-0.522
N,1.324,0.252,-1.133
Mg,0.652,1.529,0.296
Mg,-0.028,0.459,-2.609
N,0.778,-3.303,0.458
N,0.986,-4.359,0.666

Neighbours:
Mg: 4 with 1 N, 1 with 3 N, 1 with 2 N
N: 2 with 4 Mg, 1 with 1 Mg and 1 N, 1 with 1 N

Isomer B (Å):
10
Mg6N4
Mg     -1.410     -0.681     -1.783
N       3.402     -0.612      1.736
Mg      0.188     -0.360      0.214
Mg     -0.647     -3.936     -0.367
Mg     -0.838      2.318     -0.066
N       2.441     -0.593      1.207
N      -0.353      0.934     -1.352
N      -0.388     -2.046     -0.765
Mg      1.180      0.651     -2.588
Mg      1.153     -2.336     -2.027

Neighbours:
Mg: 4 with 1 N, 1 with 2 N, 1 with 3 N
N: 2 with 4 Mg, 1 with 1 N, 1 with 1 Mg and 1 N

Isomer C (Å):
Mg -0.310 -3.699 0.094
Mg 2.466 1.566 -0.315
N -3.649 1.305 -0.288
N -2.668 0.816 -0.263
N 0.050 -1.890 0.778
Mg 1.126 0.395 -3.031
Mg -0.200 -1.802 2.719
Mg -0.540 -0.264 -0.202
Mg 1.798 -1.333 -0.067
N 1.147 0.313 -1.082

Neighbours:
Mg: 4 with 1 N, 1 with 3 N, 1 with 2 N
N: 2 with 4 Mg, 1 with 1 N, 1 with 1 Mg and 1 N

CaCO3 clusters by size (errors not measured)

units,shape,neighbours per atom,"binding energy per unit, from single units (kJ/mol)"
2,flattened,2.8,268
3,flattened,2.8,328